**Reaction enthalpies from bond strengths (calculated, gas phase, 298.15 K, bond dissociation enthalpies in kcal/mol, machine-learned potential, ±0.5 kcal/mol)**

COc1ccc(CF)cc1 + N -> NF + COc1ccc(C)cc1; broken F-C in COc1ccc(CF)cc1 98.6, N-H in N 107.2; formed F-N in NF 69.7, C-H in COc1ccc(C)cc1 88.9; ΔH 205.8 - 158.6 = 47.2 kcal/mol